**Calculated enthalpies of homolysis of CCC1CC(Cl)C(=O)O1 (isolated molecules, 298.15 K, ±0.02 eV)**

bond: radicals formed; enthalpy of homolysis (eV)
C-C: methyl radical ([CH3]) + [CH2]C1CC(Cl)C(=O)O1; 3.961
C-C: ethyl radical ([CH2]C) + O=C1O[CH]CC1Cl; 3.933
C-Cl: CCC1C[CH]C(=O)O1 + chlorine atom ([Cl]); 3.302
C-H: [CH2]CC1CC(Cl)C(=O)O1 + hydrogen atom ([H]); 4.419
C-H: C[CH]C1CC(Cl)C(=O)O1 + hydrogen atom ([H]); 4.331
C-H: CC[C]1CC(Cl)C(=O)O1 + hydrogen atom ([H]); 4.222
C-H: CCC1[CH]C(Cl)C(=O)O1 + hydrogen atom ([H]); 4.295
C-H: CCC1C[C](Cl)C(=O)O1 + hydrogen atom ([H]); 3.951